Calculated positions (pm), relaxed molecules. Atoms in no particular order

Positions:
C1 34.7 232.0 17.3
H2 -161.3 179.7 108.3
H3 49.2 -314.3 -84.4
H4 12.6 -177.4 121.6
C5 -6.6 -221.2 -91.8
C6 -55.8 188.7 129.6
H7 -88.7 -234.7 -162.2
C8 -20.8 -17.7 -23.0
H9 173.4 -97.4 -81.5
H10 -32.1 222.5 229.3
H11 76.8 -56.5 -224.6
H12 -10.5 251.9 -78.7
C13 -55.2 -155.3 39.0
H14 -157.7 -172.9 71.2
H15 122.5 59.1 122.4
C16 36.1 89.3 64.3
C17 72.2 -91.9 -121.8
H18 118.9 294.9 41.8
H19 -107.8 21.1 -76.6

Bonds of each atom but hydrogen, with their lengths:
C1: C6 150.6, H12 108.0, C16 150.2, H18 107.9
C5: H3 108.8, H7 109.0, C13 154.3, C17 154.4
C6: C1 150.6, H2 108.0, H10 107.9, C16 150.3
C8: C13 154.8, C16 149.4, C17 154.6, H19 109.3
C13: H4 109.1, C5 154.3, C8 154.8, H14 108.9
C16: C1 150.2, C6 150.3, C8 149.4, H15 108.4
C17: C5 154.4, C8 154.6, H9 109.1, H11 108.8

SMILES: C1CC(C2CC2)C1

Atoms in the order of the SMILES: C5, C17, C8, C16, C6, C1, C13

Positions:
H1 219.9 87.1 -196.2
H2 26.2 -55.7 -199.7
H3 -366.6 34.5 52.5
C4 3.1 88.4 57.6
C5 199.3 -111.2 167.6
O6 268.5 -107.1 -60.4
C7 4.8 49.9 -183.0
H8 204.7 156.9 67.7
H9 -243.5 -9.2 175.9
H10 203.1 -34.6 244.8
O11 -259.1 -106.9 -160.1
C12 210.9 -52.1 30.2
C13 146.3 86.3 8.1
S14 -185.5 -83.3 -39.5
C15 133.7 121.1 -139.4
H16 123.6 229.0 -151.4
C17 -89.2 65.4 -62.8
H18 -158.8 148.8 -72.6
H19 -353.7 -134.3 109.4
C20 -299.1 -42.5 88.8
H21 -38.6 90.2 -273.9
O22 -34.1 108.0 170.6
H23 102.1 -160.4 174.2
O24 -94.9 -183.3 9.7
H25 277.5 -185.2 182.0

Bonds of each atom but hydrogen, with their lengths:
C4: C13 151.5, C17 153.4, O22 120.6
C5: H10 108.8, C12 150.0, H23 109.1, H25 108.6
O6: C12 120.6
C7: H2 109.0, C15 153.6, C17 153.4, H21 108.5
O11: S14 143.2
C12: C5 150.0, O6 120.6, C13 154.3
C13: C4 151.5, H8 109.3, C12 154.3, C15 152.1
S14: O11 143.2, C17 178.7, C20 176.2, O24 143.6
C15: H1 108.7, C7 153.6, C13 152.1, H16 109.0
C17: C4 153.4, C7 153.4, S14 178.7, H18 109.1
C20: H3 108.6, H9 108.6, S14 176.2, H19 108.8
O22: C4 120.6
O24: S14 143.6

Double bonds: C4=O22, O6=C12, O11=S14, S14=O24

SMILES: CC(=O)[C@H]1CC[C@@H](S(C)(=O)=O)C1=O

Atoms in the order of the SMILES: C5, C12, O6, C13, C15, C7, C17, S14, C20, O24, O11, C4, O22

Positions:
H1 -240.3 -70.2 -81.3
H2 -391.6 37.4 295.3
H3 -38.4 -184.8 -119.4
C4 -191.3 67.3 281.4
H5 108.8 173.7 63.1
C6 -341.0 -24.5 105.6
O7 -454.4 -56.2 76.0
O8 -174.3 109.3 393.8
N9 -88.3 53.1 190.8
H10 164.4 -197.7 -257.1
H11 3.4 71.1 227.9
C12 235.4 83.9 -82.7
C13 151.8 -115.9 -187.3
H14 421.5 54.9 -259.8
N15 -313.5 28.7 232.0
C16 37.5 -108.4 -109.8
C17 120.8 90.5 -5.1
H18 362.9 -83.2 -333.4
H19 312.1 159.4 -72.2
C20 -102.7 2.5 63.4
N21 370.0 -30.6 -248.0
C22 -225.0 -35.1 19.3
C23 19.8 -5.1 -17.5
C24 252.6 -19.7 -175.0

Bonds of each atom but hydrogen, with their lengths:
C4: O8 121.2, N9 137.9, N15 137.3
C6: O7 121.4, N15 139.9, C22 145.0
O7: C6 121.4
O8: C4 121.2
N9: C4 137.9, H11 100.5, C20 137.8
C12: C17 138.6, H19 108.1, C24 139.8
C13: H10 108.3, C16 138.3, C24 139.9
N15: H2 100.9, C4 137.3, C6 139.9
C16: H3 108.1, C13 138.3, C23 139.7
C17: H5 108.2, C12 138.6, C23 139.6
C20: N9 137.8, C22 135.3, C23 147.0
N21: H14 100.5, H18 100.6, C24 138.7
C22: H1 107.6, C6 145.0, C20 135.3
C23: C16 139.7, C17 139.6, C20 147.0
C24: C12 139.8, C13 139.9, N21 138.7

Double bonds: C4=O8, C6=O7
Aromatic bonds: C4:N9, C4:N15, C6:N15, C6:C22, N9:C20, C12:C17, C12:C24, C13:C16, C13:C24, C16:C23, C17:C23, C20:C22

SMILES: Nc1ccc(-c2cc(=O)[nH]c(=O)[nH]2)cc1

Atoms in the order of the SMILES: N21, C24, C13, C16, C23, C20, C22, C6, O7, N15, C4, O8, N9, C17, C12

Positions:
H1 -229.4 -43.3 -98.7
C2 -163.4 10.5 -166.5
O3 186.6 -49.9 103.1
C4 -74.6 105.9 -90.7
N5 -11.2 37.0 19.9
F6 71.9 0.0 288.3
H7 -221.7 63.5 -241.7
F8 -84.5 -82.8 -232.0
F9 219.9 -155.4 287.6
C10 111.7 16.2 9.2
F11 32.0 -186.5 188.8
C12 125.5 -96.9 215.8
H13 -2.3 150.0 -160.0
H14 -136.7 185.8 -50.1
H15 176.6 45.9 -72.8

Bonds of each atom but hydrogen, with their lengths:
C2: H1 108.8, C4 150.8, H7 108.9, F8 138.6
O3: C10 137.1, C12 136.5
C4: C2 150.8, N5 144.9, H13 109.4, H14 109.0
N5: C4 144.9, C10 125.1
F6: C12 132.4
F8: C2 138.6
F9: C12 132.2
C10: O3 137.1, N5 125.1, H15 108.7
F11: C12 132.3
C12: O3 136.5, F6 132.4, F9 132.2, F11 132.3

Double bond: N5=C10

SMILES: FCC/N=C/OC(F)(F)F

Atoms in the order of the SMILES: F8, C2, C4, N5, C10, O3, C12, F6, F9, F11

Positions:
H1 134.3 171.0 65.9
H2 335.9 5.3 -96.6
C3 297.3 82.1 -30.8
H4 -410.8 -189.6 161.7
C5 -240.2 -148.0 45.4
O6 512.2 175.4 2.4
C7 166.5 91.5 -0.7
C8 -368.5 -135.1 78.6
H9 -176.2 -213.8 103.2
H10 -95.4 95.1 48.4
C11 64.0 2.9 -51.3
H12 349.5 254.0 91.6
H13 95.3 -76.6 -118.2
H14 -250.2 -16.2 -120.9
H15 -434.5 -69.9 22.9
C16 393.1 177.3 25.1
H17 -132.4 -146.2 -139.2
C18 -65.6 15.6 -19.2
C19 -174.5 -74.8 -68.2

Bonds of each atom but hydrogen, with their lengths:
C3: H2 108.2, C7 134.5, C16 146.2
C5: C8 133.2, H9 108.5, C19 150.3
O6: C16 121.3
C7: H1 108.6, C3 134.5, C11 144.6
C8: H4 108.0, C5 133.2, H15 108.2
C11: C7 144.6, H13 108.5, C18 134.1
C16: C3 146.2, O6 121.3, H12 110.5
C18: H10 108.5, C11 134.1, C19 149.8
C19: C5 150.3, H14 109.3, H17 109.1, C18 149.8

Double bonds: C3=C7, C5=C8, O6=C16, C11=C18

SMILES: C=CC/C=C/C=C/C=O

Atoms in the order of the SMILES: C8, C5, C19, C18, C11, C7, C3, C16, O6

Positions:
C1 -11.8 71.9 4.8
S2 157.7 75.1 71.5
C3 -343.1 -53.4 -22.0
H4 341.9 8.2 -57.0
H5 -43.0 -127.0 69.1
H6 -441.7 -62.1 -60.4
H7 -97.7 -7.4 180.6
C8 -231.4 -43.4 21.6
S9 -54.8 178.5 -107.5
O10 170.4 -34.2 170.3
H11 219.2 89.5 -159.1
C12 -96.3 -31.6 73.9
H13 194.6 -80.6 -105.3
C14 236.0 16.8 -80.2

Bonds of each atom but hydrogen, with their lengths:
C1: S2 182.2, S9 160.7, C12 150.4
S2: C1 182.2, O10 147.9, C14 180.4
C3: H6 106.2, C8 120.3
C8: C3 120.3, C12 145.3
S9: C1 160.7
O10: S2 147.9
C12: C1 150.4, H5 109.4, H7 109.4, C8 145.3
C14: S2 180.4, H4 108.8, H11 108.6, H13 108.8

Double bonds: C1=S9, S2=O10
Triple bond: C3#C8

SMILES: C#CCC(=S)[S@](C)=O

Atoms in the order of the SMILES: C3, C8, C12, C1, S9, S2, C14, O10